Computed reaction thermochemistry (gas phase, 298.15 K, from a machine-learned potential, ±0.6 kcal/mol):

reaction	reaction enthalpy (kcal/mol)
C#Cc1ncc(C)cn1 + ClCl (chlorine) → C#Cc1ncc(C)c(Cl)n1 + Cl (hydrogen chloride)	-31.5
CC(C)(Cl)CC1CC1 + ClCl (chlorine) → CC(C)(Cl)CC1(Cl)CC1 + Cl (hydrogen chloride)	-27.8